## Calculated conformers (gas phase, atoms numbered as in the SMILES, hydrogens last, ±0.4 kJ/mol)

### Oc1cccc(OC(F)(F)F)c1

| conformer | shape | ΔE (kJ/mol) |
| --- | --- | --- |
| 1 | H13-O1-C2-C3 0°; C5-C6-O7-C8 0°; C6-O7-C8-F9 -61° | 0.0 |
| 2 | H13-O1-C2-C3 180°; C5-C6-O7-C8 1°; C6-O7-C8-F9 179° | 0.2 |
| 3 | H13-O1-C2-C3 0°; C5-C6-O7-C8 -180°; C6-O7-C8-F9 180° | 0.2 |
| 4 | H13-O1-C2-C3 -179°; C5-C6-O7-C8 180°; C6-O7-C8-F9 -61° | 0.9 |

### Oc1cccc2ccc(/N=C/c3ccccc3)cc12

| conformer | shape | ΔE (kJ/mol) |
| --- | --- | --- |
| 1 | H20-O1-C2-C3 -1°; C8-C9-N10-C11 -139°; N10-C11-C12-C13 -179° | 0.0 |
| 2 | H20-O1-C2-C3 177°; C8-C9-N10-C11 -36°; N10-C11-C12-C13 178° | 6.3 |

### Oc1cccc2cccc(C(F)(F)F)c12

| conformer | shape | ΔE (kJ/mol) |
| --- | --- | --- |
| 1 | H16-O1-C2-C3 -153°; C9-C10-C11-F12 -121° | 0.0 |
| 2 | H16-O1-C2-C3 -1°; C9-C10-C11-F12 -118° | 1.5 |